Computed effects of one substituent (isolated molecules, 298.15 K, ±0.019 eV)

**Bond dissociation enthalpy**

substituent	molecule	product	bond dissociation enthalpy (eV)
H	CC(C)CC(C)C	CC(C)[CH]C(C)C + [H]	4.311
cyano	CC(C)CC(C)CC#N	CC(C)[CH]C(C)CC#N + [H]	4.330
methylthio	CSCC(C)CC(C)C	CSCC(C)[CH]C(C)C + [H]	4.312
dimethylamino	CC(C)CC(C)CN(C)C	CC(C)[CH]C(C)CN(C)C + [H]	4.309
methoxy	COCC(C)CC(C)C	COCC(C)[CH]C(C)C + [H]	4.308
nitro	CC(C)CC(C)C[N+](=O)[O-]	CC(C)[CH]C(C)C[N+](=O)[O-] + [H]	4.305
methylsulfonyl	CC(C)CC(C)CS(C)(=O)=O	CC(C)[CH]C(C)CS(C)(=O)=O + [H]	4.299
mercapto	CC(C)CC(C)CS	CC(C)[CH]C(C)CS + [H]	4.280
hydroxymethyl	CC(C)CC(C)CCO	CC(C)[CH]C(C)CCO + [H]	4.290
benzyl	CC(C)CC(C)CCc1ccccc1	CC(C)[CH]C(C)CCc1ccccc1 + [H]	4.268
cyclopropyl	CC(C)CC(C)CC1CC1	CC(C)[CH]C(C)CC1CC1 + [H]	4.275
bromo	CC(C)CC(C)CBr	CC(C)[CH]C(C)CBr + [H]	4.316

**Hydration of the carbonyl group with O**

substituent	molecule	product	reaction enthalpy (eV)
H	CC(=O)COO	CC(O)(O)COO	-0.322
chloro	O=C(CCl)COO	OOCC(O)(O)CCl	-0.322
trifluoromethyl	O=C(COO)CC(F)(F)F	OOCC(O)(O)CC(F)(F)F	-0.359
cyclopropyl	O=C(COO)CC1CC1	OOCC(O)(O)CC1CC1	-0.341
isopropyl	CC(C)CC(=O)COO	CC(C)CC(O)(O)COO	-0.147
vinyl	C=CCC(=O)COO	C=CCC(O)(O)COO	-0.335
phenyl	O=C(COO)Cc1ccccc1	OOCC(O)(O)Cc1ccccc1	-0.378
methylsulfonyl	CS(=O)(=O)CC(=O)COO	CS(=O)(=O)CC(O)(O)COO	-0.311

**Loss of hydrogen from the alcohol**

substituent	molecule	product	reaction enthalpy (eV)
trimethylsilyl	C[Si](C)(C)C(O)CCN	C[Si](C)(C)C(=O)CCN + [H][H]	0.798
methoxymethyl	COCC(O)CCN	COCC(=O)CCN + [H][H]	0.717
4-cyanophenyl	N#Cc1ccc(C(O)CCN)cc1	N#Cc1ccc(C(=O)CCN)cc1 + [H][H]	0.688
hydroxy	NCCC(O)O	NCCC(=O)O + [H][H]	0.159
ethyl	CCC(O)CCN	CCC(=O)CCN + [H][H]	0.644
H	NCCCO	NCCC=O + [H][H]	0.782
2-thienyl	NCCC(O)c1cccs1	NCCC(=O)c1cccs1 + [H][H]	0.538